Enthalpies of isomers of C12H11NOS, computed (isolated molecules, 298.15 K, from a machine-learned potential, ±0.7 kcal/mol)

isomer: enthalpy above the lowest of these (kcal/mol)
- C=C[C@H](C#N)S/C=C/Oc1ccccc1: 46.4
- C=C[C@H](Oc1ccccc1)S/C=C\C#N: 44.1
- O/N=C(\Cc1cccs1)c1ccccc1: 37.7
- C=C(S)CO/C=C\c1ccc(C#N)cc1: 37.6
- C=C[C@H](S/C=C\O)c1ccc(C#N)cc1: 32.1
- Nc1ccc(C(=O)Cc2cccs2)cc1: 0.0